Calculated electron affinities of radicals (gas phase, 298.15 K, ±3 kJ/mol)

radical	anion	electron affinity (kJ/mol)
C[Si](C)(C)[N]C(=O)Nc1ccc(F)cc1	C[Si](C)(C)[N-]C(=O)Nc1ccc(F)cc1	324
C[Si](C)(C)NC(=O)[N]c1ccc(F)cc1	C[Si](C)(C)NC(=O)[N-]c1ccc(F)cc1	265